Effects of one substituent, computed (isolated molecules, 298.15 K, from a machine-learned potential, ±0.02 eV)

**Bond dissociation enthalpy**

substituent    molecule             product                    bond dissociation enthalpy (eV)
carbamoyl      NC(=O)CNS(=O)(=O)CF  [NH]CC(N)=O + O=[S](=O)CF  3.268
mercapto       O=S(=O)(CF)NCS       O=[S](=O)CF + [NH]CS       3.272
hydroxymethyl  O=S(=O)(CF)NCCO      O=[S](=O)CF + [NH]CCO      3.302
methyl         CCNS(=O)(=O)CF       CC[NH] + O=[S](=O)CF       3.311
acetyl         CC(=O)CNS(=O)(=O)CF  CC(=O)C[NH] + O=[S](=O)CF  3.356

**Hydrogenation of the C=C bond with [H][H]**

substituent    molecule                              product                              reaction enthalpy (eV)
4-nitrophenyl  C=CC(O)OC(=O)Cc1ccc([N+](=O)[O-])cc1  CCC(O)OC(=O)Cc1ccc([N+](=O)[O-])cc1  -1.445
cyanomethyl    C=CC(O)OC(=O)CCC#N                    CCC(O)OC(=O)CCC#N                    -1.444
formyl         C=CC(O)OC(=O)CC=O                     CCC(O)OC(=O)CC=O                     -1.434
H              C=CC(O)OC(C)=O                        CCC(O)OC(C)=O                        -1.433
acetamido      C=CC(O)OC(=O)CNC(C)=O                 CCC(O)OC(=O)CNC(C)=O                 -1.427

**Proton affinity**

substituent    molecule               product                    proton affinity (eV)
chloro         O=C(O)CC(=O)SCCl       O=C(O)CC(=O)[SH+]CCl       8.036
H              CSC(=O)CC(=O)O         C[SH+]C(=O)CC(=O)O         8.233
2-furyl        O=C(O)CC(=O)SCc1ccco1  O=C(O)CC(=O)[SH+]Cc1ccco1  8.331
ethyl          CCCSC(=O)CC(=O)O       CCC[SH+]C(=O)CC(=O)O       8.365
carboxymethyl  O=C(O)CCSC(=O)CC(=O)O  O=C(O)CC[SH+]C(=O)CC(=O)O  8.399